Calculated enthalpies of isomers (isolated molecules, 298.15 K)

C6H12NOP (±1.7 kJ/mol):

{"isomer": "CP(C)[C@@H]1CCC(=O)N1", "enthalpy_above_the_lowest_of_these_kj_per_mol": 0.0}
{"isomer": "CC(=O)NC[P@@H]C1CC1", "enthalpy_above_the_lowest_of_these_kj_per_mol": 119.6}
{"isomer": "CP(C)COCCC#N", "enthalpy_above_the_lowest_of_these_kj_per_mol": 125.0}
{"isomer": "C=CC[C@@H](N=O)P(C)C", "enthalpy_above_the_lowest_of_these_kj_per_mol": 322.4}

C2H8N2OSi (±1.2 kJ/mol):

{"isomer": "CNC(=O)N[SiH3]", "enthalpy_above_the_lowest_of_these_kj_per_mol": 0.0}
{"isomer": "NC[SiH2]C(N)=O", "enthalpy_above_the_lowest_of_these_kj_per_mol": 91.5}
{"isomer": "N/C(C[SiH3])=N\\O", "enthalpy_above_the_lowest_of_these_kj_per_mol": 239.9}
{"isomer": "CN(C[SiH3])N=O", "enthalpy_above_the_lowest_of_these_kj_per_mol": 350.3}

C12H10BrNO (±1 kJ/mol):

{"isomer": "C=C(Br)CO/C=C\\c1ccc(C#N)cc1", "enthalpy_above_the_lowest_of_these_kj_per_mol": 0.0}
{"isomer": "C=C(Br)CO/C=C/c1ccc(C#N)cc1", "enthalpy_above_the_lowest_of_these_kj_per_mol": 2.9}

C4H7ClO3S2 (±1.9 kJ/mol):

{"isomer": "CS(=O)(=O)CC(=O)SCCl", "enthalpy_above_the_lowest_of_these_kj_per_mol": 0.0}
{"isomer": "CS(=O)(=O)CC(=S)OCCl", "enthalpy_above_the_lowest_of_these_kj_per_mol": 50.4}
{"isomer": "CS(=O)(=O)COC(=S)CCl", "enthalpy_above_the_lowest_of_these_kj_per_mol": 68.5}

C4H7NO3 (±0.8 kJ/mol):

{"isomer": "O=[N+]([O-])C/C=C\\CO", "enthalpy_above_the_lowest_of_these_kj_per_mol": 0.0}
{"isomer": "O=[N+]([O-])C/C=C/CO", "enthalpy_above_the_lowest_of_these_kj_per_mol": 1.7}

C7H16BNO5S (±3 kJ/mol):

{"isomer": "C[C@@H]1CC[C@@H](B(O)O)O[C@@]1(N)S(C)(=O)=O", "enthalpy_above_the_lowest_of_these_kj_per_mol": 0.0}
{"isomer": "CS(=O)(=O)[C@@H]1OCC[C@H](CN)[C@H]1B(O)O", "enthalpy_above_the_lowest_of_these_kj_per_mol": 39.6}